Geometry, computed (gas phase, Å, at the energy minimum)

47
C18H23N3O2S
H 1.170 5.389 3.631
H 2.166 3.150 -2.494
C 0.999 0.152 -1.457
H -1.637 -0.418 -1.804
H -0.363 2.833 -0.206
H 2.907 -1.130 -2.875
H -1.898 -0.952 2.705
C 0.501 4.556 3.447
H 2.504 2.421 -0.930
H 0.879 -0.628 2.032
C -2.580 -3.929 0.337
C 0.215 0.972 0.779
H -1.525 -3.274 3.490
C -2.097 -1.791 2.052
C 0.008 2.367 0.694
H -1.558 1.281 -1.370
C 1.983 -0.845 -3.402
C -2.118 -4.165 1.629
S -2.832 0.114 0.217
H 0.648 1.437 -2.978
C 0.831 2.431 2.939
H 2.132 0.137 -3.842
H -1.947 -5.177 1.966
N 1.048 1.157 3.059
C 0.329 3.081 1.813
H 3.109 1.650 -2.401
C 0.646 -2.198 -1.998
C -0.092 0.044 -0.370
H 1.814 -1.554 -4.209
C 2.264 2.201 -1.969
C -2.809 -2.628 -0.095
H -3.191 -2.439 -1.090
C -1.474 0.269 -0.975
O 0.286 4.427 2.039
C -2.559 -1.551 0.758
O 1.106 3.353 3.907
C -1.883 -3.096 2.486
H -0.302 -2.304 -1.478
N 0.827 -0.847 -2.514
H -0.463 4.688 3.944
H -2.776 -4.758 -0.329
C 0.724 0.441 1.953
H -0.060 -0.965 0.044
H 1.969 -0.003 -0.949
N 0.998 1.490 -2.033
H 1.456 -2.497 -1.315
H 0.643 -2.890 -2.839
SMILES: CN[C@@H]([C@H](CSc1ccccc1)c1cnc2c(c1)OCO2)N(C)C